Computed reaction energies (gas phase, 298.15 K, ±0.03 eV):

| reaction | type | reaction enthalpy (eV) | Gibbs energy of reaction (eV) |
| --- | --- | --- | --- |
| CC1(Br)NC1C(F)(F)F = C=C1NC1C(F)(F)F + Br | loss of hydrogen bromide | 1.123 | 0.648 |
| CC1(Br)NC1C(F)(F)F + ClCl = CC1(Br)NC1(Cl)C(F)(F)F + Cl | chlorination of a saturated carbon | -1.018 | -0.978 |
| CC1(Br)NC1C(F)(F)F + C = CC1NC1(C)Br + FC(F)F | exchange of groups with methane | 0.180 | 0.107 |
| CC1(Br)NC1C(F)(F)F + Cl = CC1(Cl)NC1C(F)(F)F + Br | exchange of bromine for chlorine | 0.048 | 0.048 |